Computed proton affinities (isolated molecules, 298.15 K, ±2 kJ/mol):

CN(C)c1ccc(S)o1:

ion formed,atom,proton affinity (kJ/mol)
C[NH+](C)c1ccc(S)o1,N,900
CN(C)c1ccc([SH2+])o1,S,813

2-dimethylaminofuran (CN(C)c1ccco1):

ion formed,atom,proton affinity (kJ/mol)
C[NH+](C)c1ccco1,N,909